Distorted molecules: calculated positions (Å), displacements from the relaxed shape (Å), forces (kcal/mol/Å, ±0.2) and work on the way back, half of force times distance (kcal/mol); atoms in the order of the SMILES, hydrogens last

## CS/C=C/C(=O)OCOc1ccccc1

atom x y z dx dy dz Fx Fy Fz work
C1 -3.985 2.851 3.416 0.059 0.007 -0.034 -84.8 -37.7 -8.9 2.5
S2 -2.829 1.535 3.664 -0.114 -0.116 -0.028 10.1 4.6 3.3 0.9
C3 -2.658 1.002 2.033 -0.077 -0.018 -0.055 67.1 -33.8 28.8 3.1
C4 -1.650 0.143 1.728 0.020 0.027 0.023 -158.0 68.7 -182.7 2.8
C5 -1.544 -0.369 0.254 0.130 -0.029 -0.056 -259.2 221.2 44.8 21.3
O6 -2.425 0.055 -0.585 0.016 0.047 -0.035 69.4 -43.1 44.2 1.2
O7 -0.651 -1.112 0.104 0.024 0.132 -0.001 191.5 -183.9 -53.4 9.8
C8 -0.547 -1.808 -1.176 -0.008 -0.106 0.058 -15.8 157.7 -43.0 9.5
O9 0.384 -0.780 -2.111 0.177 0.041 -0.101 -172.6 -84.9 66.3 20.4
C10 1.614 -0.789 -1.698 0.049 0.000 0.118 -50.5 74.1 -169.4 11.2
C11 2.210 -0.157 -2.784 -0.073 -0.083 -0.012 236.4 -9.3 77.1 8.7
C12 3.763 -0.109 -2.625 0.101 -0.124 0.048 -137.8 69.3 -119.3 14.1
C13 4.393 -0.690 -1.591 0.058 -0.082 0.033 73.4 49.3 -63.0 0.9
C14 3.702 -1.284 -0.718 0.092 0.027 -0.044 -180.5 -80.7 100.3 11.6
C15 2.137 -1.420 -0.758 -0.084 -0.017 -0.003 208.7 -31.4 87.1 8.6
H16 -4.991 2.282 3.074 -0.036 -0.062 -0.057 45.9 36.7 16.8 2.4
H17 -3.781 3.588 2.670 -0.029 -0.013 -0.058 14.9 6.4 -10.1 0.0
H18 -4.224 3.344 4.354 -0.009 0.027 -0.059 4.4 -2.6 2.1 0.1
H19 -3.170 1.436 1.255 0.122 0.052 -0.100 -36.9 17.6 -33.8 0.1
H20 -1.040 -0.164 2.340 -0.116 0.125 -0.033 142.9 -75.8 145.5 15.4
H21 -0.068 -2.704 -1.044 -0.016 -0.032 0.113 21.2 -45.9 3.1 -0.7
H22 -1.550 -1.604 -1.605 -0.037 0.162 0.097 19.4 -24.8 -5.3 2.6
H23 1.801 0.364 -3.549 0.058 -0.033 0.031 -36.1 25.8 -44.2 2.2
H24 4.215 0.533 -3.445 0.001 -0.037 -0.026 -0.8 -26.6 29.2 -0.1
H25 5.434 -0.584 -1.487 0.023 -0.045 0.063 27.6 -0.3 2.0 -0.4
H26 4.105 -1.717 0.125 -0.015 0.070 -0.027 23.4 -21.3 37.7 1.4
H27 1.643 -1.895 -0.008 -0.030 0.028 -0.022 -23.4 -29.1 44.9 0.6

Sum of the work: 150.2 kcal/mol. Energy above the relaxed shape: 149.3 kcal/mol

## CS(=O)(=O)CC(=O)/C=C(/O)C(F)F

atom x y z dx dy dz Fx Fy Fz work
C1 0.574 -2.918 0.453 0.058 -0.012 0.005 -197.6 78.7 -62.5 6.4
S2 -0.372 -1.877 1.749 0.028 0.062 0.144 -97.6 47.5 -303.4 21.7
O3 -0.264 -2.725 2.784 0.042 -0.166 -0.106 1.4 -75.2 173.3 2.9
O4 -1.711 -1.505 1.014 -0.030 0.137 -0.022 86.7 -28.6 73.5 4.1
C5 0.408 -0.302 1.716 -0.105 0.103 0.024 160.9 -130.0 -61.3 15.9
C6 0.401 0.292 0.347 -0.126 -0.024 -0.011 154.2 -20.9 -65.5 9.1
O7 1.494 0.128 -0.452 0.014 -0.032 -0.062 -122.0 10.0 90.2 3.8
C8 -0.665 1.161 0.020 -0.026 0.019 -0.037 -33.4 -76.3 66.4 1.5
C9 -0.686 1.764 -1.107 0.034 -0.185 -0.092 -116.8 118.6 -33.4 11.4
O10 -1.941 2.651 -1.258 -0.108 -0.009 -0.025 -32.7 -262.2 259.0 0.3
C11 0.323 2.044 -2.100 -0.047 -0.066 -0.049 85.1 -51.8 -68.0 -1.4
F12 0.196 1.118 -3.207 -0.006 -0.079 -0.175 2.4 14.6 48.3 4.8
F13 0.243 3.186 -2.728 0.030 -0.153 -0.096 -36.8 59.5 -10.6 4.6
H14 1.454 -3.032 0.721 -0.052 0.063 -0.129 187.9 -25.9 63.1 9.8
H15 0.533 -2.404 -0.529 -0.035 -0.019 -0.026 -0.8 -8.3 15.0 0.1
H16 0.013 -3.832 0.414 0.053 0.003 0.065 -7.1 -6.9 3.5 0.1
H17 -0.111 0.129 2.389 -0.109 -0.026 -0.082 -69.7 90.3 112.8 2.0
H18 1.529 -0.766 2.073 0.000 -0.125 0.074 -61.6 53.1 -19.8 4.1
H19 -1.588 0.957 0.625 -0.099 -0.132 -0.095 20.2 21.8 -16.0 1.7
H20 -1.664 3.103 -1.852 0.020 -0.158 0.120 103.0 220.4 -275.8 32.9
H21 1.397 2.082 -1.791 0.024 0.051 -0.140 -25.7 -28.5 11.1 1.8

Sum of the work: 137.6 kcal/mol. Energy above the relaxed shape: 142.9 kcal/mol

## NC[C@@H](CCl)Cc1ccncc1

atom x y z dx dy dz Fx Fy Fz work
N1 0.773 3.495 0.222 0.042 -0.042 0.132 -42.2 57.9 -131.0 10.7
C2 -0.386 2.545 0.284 -0.073 -0.024 -0.126 178.3 -52.3 182.8 17.4
C3 0.198 1.082 0.049 0.059 -0.074 -0.008 -42.4 77.0 -57.2 3.9
C4 1.395 0.737 0.825 0.013 -0.016 -0.007 18.5 21.4 25.8 0.1
Cl5 1.152 0.617 2.633 0.083 -0.009 0.038 -3.8 1.8 -14.7 0.4
C6 -0.957 0.141 0.159 0.060 -0.023 -0.057 -54.9 69.3 48.4 3.8
C7 -0.649 -1.189 -0.179 0.002 0.039 0.033 11.2 -26.3 73.6 -0.7
C8 -0.492 -1.483 -1.457 0.089 0.088 0.103 -5.0 -83.6 -193.1 13.8
C9 -0.124 -2.838 -1.924 0.081 0.020 -0.005 -45.2 119.5 -8.4 0.6
N10 0.023 -3.608 -0.878 -0.080 0.207 0.161 38.7 -171.4 -714.6 76.8
C11 0.010 -3.474 0.158 -0.024 0.008 -0.093 -11.9 93.4 762.4 34.9
C12 -0.357 -2.108 0.789 -0.026 0.113 0.080 26.1 -67.6 -34.7 5.5
H13 0.678 3.764 -1.013 -0.077 0.045 -0.109 25.0 -24.5 93.7 6.6
H14 0.459 4.485 0.449 -0.092 0.064 -0.095 4.9 -36.7 9.1 1.8
H15 -1.227 2.836 -0.009 0.036 0.068 0.090 -155.4 44.2 -101.4 5.9
H16 -0.733 2.645 1.437 -0.228 0.029 -0.045 26.8 -18.8 -39.1 2.4
H17 0.490 1.159 -1.066 0.043 0.006 -0.069 1.2 -12.1 33.6 1.2
H18 1.695 -0.223 0.517 -0.054 -0.003 -0.004 14.7 -28.1 -3.9 0.3
H19 2.209 1.455 0.709 0.054 -0.050 -0.007 -7.0 -3.0 -1.7 0.1
H20 -1.312 0.187 1.234 0.029 0.031 -0.024 4.5 0.7 -25.4 -0.4
H21 -1.774 0.569 -0.475 0.084 0.052 -0.090 10.6 -11.0 10.0 0.3
H22 -0.900 -0.842 -2.307 -0.076 0.005 0.021 20.8 -5.1 32.8 0.5
H23 -0.150 -3.127 -3.047 0.001 0.012 -0.084 7.1 4.0 55.0 2.3
H24 0.264 -4.425 0.884 -0.019 -0.162 -0.074 -14.9 50.0 -15.9 3.3
H25 -0.293 -1.883 1.826 0.067 0.130 0.055 -5.7 1.3 13.8 -0.3

Sum of the work: 191.5 kcal/mol. Energy above the relaxed shape: 175.5 kcal/mol

## O=C/C=C(\C(=O)O)C1CC1

atom x y z dx dy dz Fx Fy Fz work
O1 -0.573 -1.443 3.515 -0.021 -0.033 0.018 -21.1 81.4 -80.6 1.8
C2 -0.775 -0.540 2.575 -0.022 0.042 -0.058 6.1 -80.5 107.7 4.9
C3 0.073 -0.597 1.424 0.018 -0.024 0.027 -7.1 46.2 -54.4 1.4
C4 -0.086 0.259 0.332 -0.010 -0.002 -0.019 14.5 -13.3 17.7 0.2
C5 -1.151 1.320 0.258 -0.002 0.017 -0.067 -30.9 -69.8 58.9 2.5
O6 -2.243 1.171 0.753 0.003 -0.033 -0.060 -11.8 -1.3 0.8 0.0
O7 -0.805 2.393 -0.322 -0.054 -0.010 0.020 104.2 4.1 -46.4 3.3
C8 0.766 0.261 -0.888 -0.029 0.057 -0.039 -8.6 -96.9 35.8 3.3
C9 0.341 -0.593 -2.033 0.020 -0.006 0.013 -15.4 -1.4 0.0 0.1
C10 1.513 -1.072 -1.253 0.011 -0.018 -0.011 -143.3 -16.1 82.8 1.1
H11 -1.562 0.227 2.737 -0.035 0.042 -0.010 13.1 -11.7 -8.0 0.4
H12 0.903 -1.296 1.470 0.055 0.013 0.083 -5.5 1.6 -3.0 0.3
H13 -1.451 3.024 -0.310 0.047 0.011 0.012 -68.4 55.2 4.2 1.3
H14 1.281 1.119 -1.054 -0.007 -0.017 0.030 29.1 54.4 -17.0 0.8
H15 -0.581 -1.151 -1.921 0.018 -0.010 0.011 0.7 3.4 -0.6 0.0
H16 0.477 -0.129 -2.980 -0.014 0.038 0.044 4.1 -2.1 -16.9 0.4
H17 2.371 -0.964 -1.651 -0.113 -0.012 0.026 137.8 15.5 -60.9 8.7
H18 1.376 -1.981 -0.596 0.010 -0.047 0.036 2.5 31.2 -20.0 1.1

Sum of the work: 31.7 kcal/mol. Energy above the relaxed shape: 31.4 kcal/mol

## N#C[C@@](N)(CCC(=O)O)c1ccc([N+](=O)[O-])cc1

atom x y z dx dy dz Fx Fy Fz work
N1 3.276 -0.386 1.478 0.011 0.071 0.021 -138.2 -33.3 -42.3 2.4
C2 2.127 -0.688 1.155 -0.054 0.057 -0.015 135.6 19.5 55.5 3.5
C3 0.704 -1.237 0.906 -0.085 -0.097 0.063 89.6 15.0 -37.0 5.7
N4 0.681 -2.655 0.955 0.061 -0.065 0.070 0.5 -0.6 -54.6 1.9
C5 -0.144 -0.626 1.909 0.000 -0.090 0.002 8.4 71.8 51.5 3.2
C6 -0.143 0.931 1.969 -0.056 -0.047 -0.011 85.2 9.4 27.3 2.8
C7 -0.958 1.574 3.099 0.040 0.065 0.048 -46.7 -244.2 -4.7 9.0
O8 -1.670 0.704 3.824 -0.003 -0.138 0.029 65.8 127.7 -50.8 9.6
O9 -0.922 2.804 2.960 0.060 -0.051 -0.128 -99.2 117.3 115.8 13.4
C10 0.482 -0.824 -0.508 0.071 -0.188 0.036 -55.7 97.9 -91.3 12.8
C11 -0.752 -1.239 -1.097 0.021 -0.129 0.017 45.5 73.4 -52.8 4.7
C12 -1.249 -0.641 -2.325 -0.053 -0.002 0.022 14.8 16.0 -45.5 0.9
C13 -0.400 0.390 -3.053 0.018 0.083 -0.054 -85.5 -150.2 156.6 11.2
N14 -0.976 0.870 -4.115 -0.114 0.057 0.189 188.3 146.0 -167.6 22.4
O15 -0.147 1.649 -4.913 0.000 0.023 -0.044 -24.9 -16.0 76.8 1.9
O16 -1.854 0.467 -4.697 0.067 0.078 0.046 -187.9 -80.9 -43.3 10.4
C17 0.763 0.731 -2.501 0.000 -0.058 -0.038 80.8 91.7 -45.9 1.8
C18 1.190 0.467 -1.293 0.016 0.157 -0.068 -92.7 -177.6 95.5 17.9
H19 1.231 -3.022 0.097 -0.023 0.018 -0.140 -22.1 1.9 67.4 4.4
H20 0.775 -2.931 1.911 -0.056 0.006 0.099 18.0 -25.7 -1.5 0.7
H21 -1.116 -0.774 1.658 0.038 0.094 -0.016 -69.4 -33.3 -6.0 2.8
H22 0.117 -0.964 2.920 0.002 -0.004 0.042 -7.8 -5.6 -8.0 0.2
H23 -0.375 1.402 1.031 0.002 -0.037 -0.003 -11.0 1.6 -10.9 0.0
H24 0.962 1.311 2.154 0.039 -0.023 -0.044 -42.9 -16.6 -7.2 0.5
H25 -1.695 3.095 3.796 -0.114 -0.022 -0.002 70.7 -12.9 -75.7 3.8
H26 -1.364 -1.773 -0.483 -0.014 0.084 0.109 -39.1 -47.5 23.9 0.4
H27 -2.229 -0.944 -2.977 -0.122 0.046 -0.172 54.9 14.7 53.6 7.6
H28 1.443 1.410 -3.038 0.103 -0.109 -0.031 -17.9 -1.1 -2.3 0.8
H29 1.989 0.627 -0.720 -0.108 -0.049 0.075 83.0 41.3 23.7 4.6

Sum of the work: 161.4 kcal/mol. Energy above the relaxed shape: 178.4 kcal/mol